**Computed tautomeric equilibria (isolated molecules, 298.15 K, ±3 kJ/mol)**

tautomer A: tautomer B, ΔH (A to B) (kJ/mol), ΔG (A to B) (kJ/mol)
O=c1ccc2ccc(C3CC3)[nH]c-2c1: Oc1ccc2ccc(C3CC3)nc2c1, -66, -65
O=C1C=Cc2ccc(C3CC3)nc2C1: Oc1ccc2ccc(C3CC3)nc2c1, -38, -36